Computed positions (Å), relaxed molecules. Atoms in the order of the SMILES, hydrogens last

atom x y z
N1 -2.778 -1.029 0.139
C2 -1.757 -0.419 0.804
O3 -1.904 0.088 1.904
C4 -0.432 -0.438 0.143
C5 -0.003 -1.296 -0.790
C6 1.447 -1.089 -1.117
C7 1.756 0.278 -0.483
C8 0.680 0.476 0.600
C9 0.258 1.917 0.756
F10 1.355 2.681 1.020
F11 -0.272 2.384 -0.411
H12 -3.695 -0.915 0.533
H13 -2.710 -1.171 -0.851
H14 -0.594 -2.101 -1.206
H15 1.644 -1.110 -2.189
H16 2.042 -1.888 -0.669
H17 1.645 1.059 -1.233
H18 2.763 0.343 -0.080
H19 1.030 0.154 1.585
H20 -0.473 2.073 1.544

SMILES: NC(=O)C1=CCC[C@H]1C(F)F


atom x y z
C1 -2.225 3.272 1.501
C2 -0.921 3.131 1.261
C3 -0.092 4.202 0.621
C4 -0.201 1.869 1.637
C5 0.359 1.123 0.439
O6 -0.069 1.224 -0.683
S7 1.707 0.052 0.877
C8 1.948 -0.794 -0.712
C9 1.037 -1.973 -0.889
C10 1.368 -3.209 -0.336
C11 0.529 -4.304 -0.479
C12 -0.656 -4.155 -1.188
Cl13 -1.709 -5.518 -1.379
C14 -1.008 -2.937 -1.750
C15 -0.158 -1.848 -1.597
H16 -2.745 4.183 1.241
H17 -2.802 2.480 1.958
H18 0.754 4.467 1.257
H19 0.310 3.853 -0.331
H20 -0.682 5.097 0.439
H21 0.623 2.076 2.326
H22 -0.874 1.174 2.145
H23 1.793 -0.049 -1.489
H24 2.993 -1.100 -0.713
H25 2.292 -3.318 0.217
H26 0.786 -5.264 -0.055
H27 -1.933 -2.844 -2.298
H28 -0.426 -0.890 -2.020

SMILES: C=C(C)CC(=O)SCc1ccc(Cl)cc1


atom x y z
C1 0.886 -1.869 3.440
N2 -0.238 -2.201 2.598
C3 -0.125 -3.498 1.960
C4 -0.703 -1.189 1.771
C5 -0.333 0.101 1.777
C6 -0.960 1.101 0.894
C7 -1.055 2.559 1.304
C8 -0.110 2.151 0.234
O9 -0.442 2.567 -1.059
C10 -0.041 1.744 -2.073
C11 -0.300 2.203 -3.365
C12 0.073 1.436 -4.456
C13 0.705 0.207 -4.274
C14 0.957 -0.241 -2.986
C15 0.586 0.517 -1.875
H16 0.633 -1.026 4.080
H17 1.780 -1.606 2.857
H18 1.120 -2.723 4.072
H19 -0.004 -4.268 2.719
H20 -1.034 -3.707 1.399
H21 0.727 -3.551 1.270
H22 -1.477 -1.515 1.083
H23 0.447 0.451 2.442
H24 -1.776 0.745 0.277
H25 -0.643 2.841 2.262
H26 -1.932 3.104 0.990
H27 0.954 2.145 0.441
H28 -0.788 3.159 -3.487
H29 -0.129 1.798 -5.454
H30 0.997 -0.388 -5.126
H31 1.445 -1.194 -2.831
H32 0.777 0.147 -0.880

SMILES: CN(C)/C=C/[C@H]1C[C@@H]1Oc1ccccc1